Computed bond lengths and angles (gas phase, atoms numbered as in the SMILES, hydrogens last):

**COC(=O)CC(F)(F)F**

bond: length (Å)
C1-O2: 1.435
O2-C3: 1.340
C3=O4: 1.199
C3-C5: 1.509
C5-C6: 1.506
C6-F7: 1.342
C6-F8: 1.332
C6-F9: 1.332

angle: value (degrees)
C1-O2-C3: 114.2
O2-C3-O4: 124.5
O2-C3-C5: 109.4
O4-C3-C5: 126.2
C3-C5-C6: 113.7
C5-C6-F7: 109.4
C5-C6-F8: 112.3
C5-C6-F9: 112.3
F7-C6-F8: 107.2
F7-C6-F9: 107.2
F8-C6-F9: 108.1

**CS(=O)(=O)[C@@H]1CCO[C@@]2(CCO)COC[C@@H]2[C@@H]1OC(F)(F)F**

bond: length (Å)
C1-S2: 1.765
S2=O3: 1.435
S2=O4: 1.435
S2-C5: 1.800
C5-C6: 1.525
C6-C7: 1.527
C7-O8: 1.418
O8-C9: 1.430
C9-C10: 1.533
C10-C11: 1.523
C11-O12: 1.417
C9-C13: 1.533
C13-O14: 1.416
O14-C15: 1.426
C15-C16: 1.532
C16-C17: 1.524
C17-O18: 1.442
O18-C19: 1.346
C19-F20: 1.329
C19-F21: 1.336
C19-F22: 1.327
C17-C5: 1.522
C16-C9: 1.544

angle: value (degrees)
C1-S2-O3: 107.3
C1-S2-O4: 108.7
C1-S2-C5: 107.0
O3-S2-O4: 120.2
O3-S2-C5: 105.9
O4-S2-C5: 107.0
S2-C5-C6: 112.4
S2-C5-C17: 112.4
C6-C5-C17: 116.7
C5-C6-C7: 112.6
C6-C7-O8: 116.2
C7-O8-C9: 120.3
O8-C9-C10: 109.9
O8-C9-C13: 107.3

**CS(=O)(=O)[C@@H]1CCO[C@@]2(CCO)COC[C@@H]2[C@H]1OC(F)(F)F**

bond: length (Å)
C1-S2: 1.765
S2=O3: 1.435
S2=O4: 1.440
S2-C5: 1.829
C5-C6: 1.536
C6-C7: 1.529
C7-O8: 1.416
O8-C9: 1.422
C9-C10: 1.534
C10-C11: 1.525
C11-O12: 1.420
C9-C13: 1.528
C13-O14: 1.414
O14-C15: 1.431
C15-C16: 1.533
C16-C17: 1.510
C17-O18: 1.459
O18-C19: 1.336
C19-F20: 1.320
C19-F21: 1.349
C19-F22: 1.331
C17-C5: 1.543
C16-C9: 1.541

angle: value (degrees)
C1-S2-O3: 107.4
C1-S2-O4: 107.3
C1-S2-C5: 103.7
O3-S2-O4: 118.9
O3-S2-C5: 109.1
O4-S2-C5: 109.3
S2-C5-C6: 111.9
S2-C5-C17: 112.4
C6-C5-C17: 117.2
C5-C6-C7: 119.9
C6-C7-O8: 115.2
C7-O8-C9: 116.1
O8-C9-C10: 110.0
O8-C9-C13: 106.1

**CS(=O)(=O)[C@@H]1CCO[C@@]2(CCO)COC[C@H]2[C@@H]1OC(F)(F)F**

bond: length (Å)
C1-S2: 1.764
S2=O3: 1.438
S2=O4: 1.434
S2-C5: 1.803
C5-C6: 1.532
C6-C7: 1.516
C7-O8: 1.421
O8-C9: 1.423
C9-C10: 1.530
C10-C11: 1.527
C11-O12: 1.414
C9-C13: 1.530
C13-O14: 1.417
O14-C15: 1.423
C15-C16: 1.544
C16-C17: 1.523
C17-O18: 1.459
O18-C19: 1.339
C19-F20: 1.341
C19-F21: 1.336
C19-F22: 1.320
C17-C5: 1.532
C16-C9: 1.562

angle: value (degrees)
C1-S2-O3: 107.8
C1-S2-O4: 107.7
C1-S2-C5: 105.9
O3-S2-O4: 119.2
O3-S2-C5: 110.0
O4-S2-C5: 105.5
S2-C5-C6: 109.0
S2-C5-C17: 117.3
C6-C5-C17: 112.9
C5-C6-C7: 115.6
C6-C7-O8: 111.1
C7-O8-C9: 118.5
O8-C9-C10: 111.4
O8-C9-C13: 104.1

**CO[C@@H]1CCCC[C@@H]1O[C@H]1CCCCN1**

bond: length (Å)
C1-O2: 1.409
O2-C3: 1.417
C3-C4: 1.522
C4-C5: 1.528
C5-C6: 1.525
C6-C7: 1.525
C7-C8: 1.522
C8-O9: 1.417
O9-C10: 1.437
C10-C11: 1.517
C11-C12: 1.525
C12-C13: 1.525
C13-C14: 1.520
C14-N15: 1.461
C8-C3: 1.525
N15-C10: 1.441

angle: value (degrees)
C1-O2-C3: 113.7
O2-C3-C4: 113.4
O2-C3-C8: 107.1
C4-C3-C8: 110.7
C3-C4-C5: 110.4
C4-C5-C6: 111.2
C5-C6-C7: 110.7
C6-C7-C8: 111.0
C7-C8-O9: 108.3
C7-C8-C3: 110.2
O9-C8-C3: 110.4
C8-O9-C10: 114.7
O9-C10-C11: 106.0
O9-C10-N15: 113.6